# Tautomers (calculated, gas phase, 298.15 K, from a machine-learned potential, ±0.5 kcal/mol)

tautomer A: tautomer B | ΔH (A to B) (kcal/mol) | ΔG (A to B) (kcal/mol) | B at equilibrium (%)
COC(O)=CC(C)(C)C1CC1: COC(=O)CC(C)(C)C1CC1 | -26.9 | -27.0 | >99
COC(O)=CC(C)(C)C=O: COC(=O)CC(C)(C)C=O | -24.1 | -24.7 | >99
COC(O)=CC(C)(C)CN: COC(=O)CC(C)(C)CN | -23.2 | -24.0 | >99
COC(O)=CC(C)(C)Cl: COC(=O)CC(C)(C)Cl | -24.9 | -25.5 | >99